Electron affinities of radicals, calculated (isolated molecules, 298.15 K, machine-learned potential, ±2 kJ/mol)

radical,anion,electron affinity (kJ/mol)
C=C[CH]C(=O)Nc1ccccc1,C=C[CH-]C(=O)Nc1ccccc1,181.7
C=C[CH]C(=O)Nc1cccc(OC)c1,C=C[CH-]C(=O)Nc1cccc(OC)c1,189.3
C=C[CH]C(=O)Nc1cccc(OC(C)=O)c1,C=C[CH-]C(=O)Nc1cccc(OC(C)=O)c1,191.8
C=C[CH]C(=O)Nc1cccc(S)c1,C=C[CH-]C(=O)Nc1cccc(S)c1,202.6
C=C[CH]C(=O)Nc1cccc(O)c1,C=C[CH-]C(=O)Nc1cccc(O)c1,204.4
C=C[CH]C(=O)Nc1cccc(F)c1,C=C[CH-]C(=O)Nc1cccc(F)c1,207.1
C=C[CH]C(=O)Nc1cccc(S(C)(=O)=O)c1,C=C[CH-]C(=O)Nc1cccc(S(C)(=O)=O)c1,214.7
[CH2]C(=O)Oc1cccc(NC(=O)CC=C)c1,C=CCC(=O)Nc1cccc(OC([CH2-])=O)c1,219.7
C=C[CH]C(=O)Nc1cccc([N+](=O)[O-])c1,C=C[CH-]C(=O)Nc1cccc([N+](=O)[O-])c1,232.9
[CH2]S(=O)(=O)c1cccc(NC(=O)CC=C)c1,C=CCC(=O)Nc1cccc(S([CH2-])(=O)=O)c1,238.9
C=CCC(=O)Nc1cccc([O])c1,C=CCC(=O)Nc1cccc([O-])c1,247.7
C=CCC(=O)Nc1cccc([S])c1,C=CCC(=O)Nc1cccc([S-])c1,250.8
C=CCC(=O)[N]c1ccccc1,C=CCC(=O)[N-]c1ccccc1,267.8
C=CCC(=O)[N]c1cccc(OC)c1,C=CCC(=O)[N-]c1cccc(OC)c1,270.1
C=CCC(=O)[N]c1cccc(O)c1,C=CCC(=O)[N-]c1cccc(O)c1,277.9
C=CCC(=O)[N]c1cccc(S)c1,C=CCC(=O)[N-]c1cccc(S)c1,286.1
C=CCC(=O)[N]c1cccc(OC(C)=O)c1,C=CCC(=O)[N-]c1cccc(OC(C)=O)c1,288.2
C=CCC(=O)[N]c1cccc(F)c1,C=CCC(=O)[N-]c1cccc(F)c1,289.0
C=CCC(=O)[N]c1cccc(S(C)(=O)=O)c1,C=CCC(=O)[N-]c1cccc(S(C)(=O)=O)c1,318.0
C=CCC(=O)[N]c1cccc([N+](=O)[O-])c1,C=CCC(=O)[N-]c1cccc([N+](=O)[O-])c1,323.5